Deprotonation enthalpies (computed, isolated molecules, 298.15 K, ±3 kJ/mol)

CS(=O)(=O)c1ccc2nc(C(F)(F)F)[nH]c2c1:

ion formed	atom	deprotonation enthalpy (kJ/mol)
CS(=O)(=O)c1ccc2nc(C(F)(F)F)[n-]c2c1	N	1326
[CH2-]S(=O)(=O)c1ccc2nc(C(F)(F)F)[nH]c2c1	C	1496

CS(=O)(=O)c1cc2ccc(C=O)cc2o1:

ion formed	atom	deprotonation enthalpy (kJ/mol)
[CH2-]S(=O)(=O)c1cc2ccc(C=O)cc2o1	C	1466

COc1cccc(C=CCOC(C)=O)c1:

ion formed	atom	deprotonation enthalpy (kJ/mol)
[CH2-]C(=O)OCC=Cc1cccc(OC)c1	C	1525

C#Cc1nccc(CN)n1:

ion formed	atom	deprotonation enthalpy (kJ/mol)
[C-]#Cc1nccc(CN)n1	C	1530
C#Cc1nccc(C[NH-])n1	N	1592

CCCCCCC(=O)O:

ion formed	atom	deprotonation enthalpy (kJ/mol)
CCCCCCC(=O)[O-]	O	1439
CCCCC[CH-]C(=O)O	C	1541